Calculated isomers (gas phase, 298.15 K)

**C7H15NO (±0.8 kJ/mol)**

isomer,ΔH relative to the lowest isomer listed (kJ/mol)
CC/C(CCCO)=N\C,0.0
CC/C(CCCO)=N/C,9.2

**C6H12O2Si (±1.7 kJ/mol)**

isomer,ΔH relative to the lowest isomer listed (kJ/mol)
C=C(C)[C@H](O)C(=O)C[SiH3],0.0
CCC(=O)/C=C/[C@H](O)[SiH3],32.1
CC[C@H](O)/C=C/C(=O)[SiH3],53.0
C#CCC[C@H](O)[C@@H](O)[SiH3],153.4

**C10H11N3O (±3 kJ/mol)**

isomer,ΔH relative to the lowest isomer listed (kJ/mol)
NC(=O)/N=C/C=C/c1ccc(N)cc1,0.0
CC(=O)N/C=C\C=N\c1ccncc1,50.8
[N-]=[N+]=NCC(=O)CCc1ccccc1,196.1